**Computed conformers (isolated molecules, atoms numbered as in the SMILES, hydrogens last, machine-learned potential, ±0.004 eV)**

C1C[C@H]2[C@H]3CNCN[C@@H]3CCN[C@@H]2C1:

| conformer | shape | energy above the lowest (eV) |
| --- | --- | --- |
| 1 | C3 on C4 equatorial; C10 on C9 equatorial | 0.000 |
| 2 | C3 on C4 equatorial; C10 on C9 equatorial | 0.137 |
| 3 | C3 on C4 equatorial; C10 on C9 equatorial | 0.249 |
| 4 | differs in other angles | 0.263 |
| 5 | differs in other angles | 0.311 |

NC(=O)c1cc(Sc2ncnn2/C=C/c2ncsc2S)n[nH]1:

| conformer | shape | energy above the lowest (eV) |
| --- | --- | --- |
| 1 | H23-N1-C2-O3 172°; N1-C2-C4-C5 -3°; C5-C6-S7-C8 45°; C6-S7-C8-N9 -128°; N11-N12-C13-C14 -155° | 0.000 |
| 2 | H23-N1-C2-O3 -8°; N1-C2-C4-C5 11°; C5-C6-S7-C8 -97°; C6-S7-C8-N9 -120°; N11-N12-C13-C14 12° | 0.016 |
| 3 | H23-N1-C2-O3 -3°; N1-C2-C4-C5 1°; C5-C6-S7-C8 -48°; C6-S7-C8-N9 54°; N11-N12-C13-C14 5° | 0.033 |
| 4 | H23-N1-C2-O3 -180°; N1-C2-C4-C5 1°; C5-C6-S7-C8 -46°; C6-S7-C8-N9 63°; N11-N12-C13-C14 3° | 0.037 |
| 5 | H23-N1-C2-O3 -168°; N1-C2-C4-C5 5°; C5-C6-S7-C8 -65°; C6-S7-C8-N9 8°; N11-N12-C13-C14 3° | 0.048 |